Calculated vibrations (isolated molecules, harmonic)

c1cnc(CCN2CC[C@H]3N[C@H]4CCCS[C@H]4CC[C@@H]3C2)cn1, C18H28N4S

Harmonic vibrations (cm^-1): 17, 18, 33, 46, 64, 100, 102, 117, 136, 183, 204, 222, 245, 252, 273, 284, 312, 344, 355, 357, 383, 394, 405, 414, 420, 443, 482, 499, 508, 544, 564, 602, 626, 666, 680, 690, 708, 766, 777, 796, 805, 838, 843, 849, 850, 880, 895, 907, 919, 950, 957, 977, 987, 992, 996, 1008, 1032, 1040, 1050, 1056, 1066, 1078, 1080, 1096, 1104, 1110, 1128, 1136, 1149, 1163, 1168, 1185, 1187, 1195, 1197, 1206, 1213, 1216, 1241, 1248, 1259, 1264, 1282, 1284, 1305, 1306, 1313, 1320, 1329, 1338, 1344, 1346, 1350, 1360, 1373, 1376, 1380, 1388, 1396, 1398, 1403, 1416, 1422, 1433, 1439, 1468, 1481, 1487, 1489, 1490, 1492, 1494, 1498, 1500, 1503, 1510, 1516, 1580, 1625, 2877, 2899, 2910, 2985, 3006, 3012, 3016, 3021, 3022, 3033, 3034, 3035, 3036, 3057, 3059, 3073, 3078, 3080, 3081, 3081, 3089, 3096, 3105, 3115, 3170, 3176, 3195, 3486
Zero-point energy: 282.8 kcal/mol
Entropy at 298.15 K (vibrations below 60 cm^-1 counted as 60): 616.1 J/(mol K)
Rotational constants (GHz): 0.854, 0.075, 0.073

c1cnc(CCN2CC[C@H]3N[C@H]4CCCS[C@@H]4CC[C@H]3C2)cn1, C18H28N4S

Harmonic vibrations (cm^-1): 21, 26, 29, 58, 76, 81, 106, 110, 142, 169, 209, 229, 251, 273, 284, 300, 323, 338, 342, 353, 368, 391, 395, 415, 426, 451, 463, 508, 520, 532, 543, 593, 620, 667, 706, 712, 734, 772, 776, 789, 802, 819, 842, 851, 860, 878, 882, 898, 922, 924, 955, 957, 970, 990, 1010, 1018, 1024, 1033, 1042, 1048, 1062, 1066, 1073, 1079, 1090, 1103, 1132, 1137, 1144, 1153, 1167, 1181, 1184, 1191, 1195, 1206, 1223, 1225, 1244, 1258, 1260, 1266, 1285, 1293, 1308, 1315, 1320, 1325, 1333, 1339, 1344, 1350, 1354, 1367, 1371, 1382, 1388, 1391, 1392, 1396, 1400, 1411, 1418, 1431, 1437, 1470, 1481, 1483, 1486, 1490, 1494, 1497, 1497, 1498, 1510, 1512, 1513, 1579, 1624, 2904, 2913, 2920, 2972, 3005, 3008, 3016, 3028, 3029, 3032, 3035, 3037, 3039, 3054, 3057, 3057, 3071, 3073, 3080, 3081, 3093, 3099, 3106, 3113, 3168, 3176, 3195, 3526
Zero-point energy: 282.8 kcal/mol
Entropy at 298.15 K (vibrations below 60 cm^-1 counted as 60): 615.8 J/(mol K)
Rotational constants (GHz): 0.874, 0.074, 0.071

c1cnc(CCc2cccc3ccccc23)nc1, C16H14N2

Harmonic vibrations (cm^-1): 19, 25, 53, 83, 111, 158, 178, 224, 279, 307, 380, 402, 428, 441, 473, 488, 516, 519, 569, 577, 630, 641, 667, 722, 745, 780, 792, 805, 810, 814, 818, 865, 878, 903, 923, 975, 988, 999, 1001, 1004, 1006, 1010, 1036, 1038, 1066, 1095, 1096, 1115, 1157, 1166, 1184, 1187, 1209, 1234, 1259, 1272, 1289, 1295, 1323, 1333, 1377, 1387, 1411, 1431, 1463, 1471, 1476, 1491, 1498, 1511, 1553, 1611, 1623, 1629, 1641, 1672, 3045, 3072, 3090, 3132, 3170, 3173, 3173, 3176, 3178, 3184, 3196, 3199, 3206, 3220
Zero-point energy: 164.1 kcal/mol
Entropy at 298.15 K (vibrations below 60 cm^-1 counted as 60): 495.5 J/(mol K)
Rotational constants (GHz): 0.970, 0.214, 0.180

c1cnc(CO[C@H]2C[C@H]3N[C@H]3C2)nn1, C9H12N4O

Harmonic vibrations (cm^-1): 19, 22, 55, 122, 154, 210, 256, 292, 346, 370, 396, 420, 441, 536, 634, 667, 678, 785, 806, 813, 834, 845, 873, 897, 903, 952, 963, 980, 1003, 1011, 1023, 1027, 1072, 1076, 1086, 1107, 1109, 1136, 1176, 1187, 1196, 1206, 1256, 1267, 1297, 1308, 1315, 1331, 1340, 1368, 1387, 1394, 1426, 1435, 1473, 1476, 1486, 1513, 1578, 1601, 3016, 3027, 3044, 3053, 3074, 3093, 3107, 3174, 3181, 3183, 3208, 3495
Zero-point energy: 133.8 kcal/mol
Entropy at 298.15 K (vibrations below 60 cm^-1 counted as 60): 448.6 J/(mol K)
Rotational constants (GHz): 1.817, 0.357, 0.332

c1cnc(CO[C@@H]2C[C@H]3N[C@H]3C2)nn1, C9H12N4O

Harmonic vibrations (cm^-1): 23, 31, 52, 106, 167, 178, 282, 334, 359, 368, 386, 440, 465, 533, 632, 639, 640, 683, 810, 815, 842, 859, 860, 890, 909, 916, 970, 997, 1006, 1009, 1017, 1030, 1050, 1072, 1095, 1106, 1112, 1146, 1160, 1166, 1183, 1191, 1247, 1252, 1300, 1311, 1312, 1337, 1348, 1379, 1391, 1406, 1424, 1440, 1455, 1485, 1492, 1500, 1576, 1597, 3042, 3049, 3051, 3058, 3107, 3115, 3121, 3178, 3180, 3190, 3205, 3518
Zero-point energy: 133.8 kcal/mol
Entropy at 298.15 K (vibrations below 60 cm^-1 counted as 60): 448.9 J/(mol K)
Rotational constants (GHz): 1.472, 0.401, 0.377

c1cnc(CO[C@H]2NCC[C@H]3CCCC[C@@]34CCCC[C@H]24)cn1, C19H29N3O

Harmonic vibrations (cm^-1): 16, 23, 38, 65, 95, 123, 141, 164, 177, 198, 220, 252, 263, 277, 286, 310, 327, 350, 360, 382, 410, 421, 431, 459, 467, 472, 508, 516, 528, 570, 571, 604, 612, 647, 662, 671, 716, 768, 804, 814, 821, 836, 851, 855, 866, 870, 882, 922, 940, 947, 951, 957, 970, 974, 986, 990, 1015, 1018, 1034, 1046, 1056, 1074, 1082, 1089, 1095, 1109, 1115, 1122, 1129, 1142, 1149, 1164, 1171, 1187, 1189, 1195, 1203, 1238, 1247, 1254, 1261, 1271, 1283, 1289, 1292, 1304, 1309, 1316, 1325, 1334, 1351, 1360, 1365, 1372, 1374, 1377, 1378, 1382, 1384, 1392, 1394, 1396, 1403, 1416, 1430, 1434, 1483, 1486, 1493, 1494, 1496, 1498, 1508, 1510, 1511, 1512, 1515, 1518, 1522, 1581, 1624, 2997, 3002, 3013, 3014, 3014, 3020, 3023, 3029, 3031, 3035, 3035, 3037, 3052, 3060, 3065, 3068, 3070, 3074, 3077, 3080, 3100, 3100, 3106, 3110, 3116, 3175, 3192, 3199, 3599
Zero-point energy: 292.9 kcal/mol
Entropy at 298.15 K (vibrations below 60 cm^-1 counted as 60): 590.5 J/(mol K)
Rotational constants (GHz): 0.416, 0.165, 0.160